Effects of one substituent (calculated, gas phase, 298.15 K, ±0.5 kcal/mol)

Bond dissociation enthalpy:

substituent	molecule	product	bond dissociation enthalpy (kcal/mol)
dimethylamino	CC(CCN(C)C)N[N+](=O)[O-]	C[CH]N[N+](=O)[O-] + [CH2]CN(C)C	87.4
methoxy	COCCC(C)N[N+](=O)[O-]	[CH2]COC + C[CH]N[N+](=O)[O-]	87.0
phenyl	CC(CCc1ccccc1)N[N+](=O)[O-]	C[CH]N[N+](=O)[O-] + [CH2]Cc1ccccc1	85.3
methyl	CCCC(C)N[N+](=O)[O-]	[CH2]CC + C[CH]N[N+](=O)[O-]	83.9
H	CCC(C)N[N+](=O)[O-]	[CH2]C + C[CH]N[N+](=O)[O-]	83.6
methoxycarbonyl	COC(=O)CCC(C)N[N+](=O)[O-]	[CH2]CC(=O)OC + C[CH]N[N+](=O)[O-]	85.5
mercapto	CC(CCS)N[N+](=O)[O-]	C[CH]N[N+](=O)[O-] + [CH2]CS	83.3
methylthio	CSCCC(C)N[N+](=O)[O-]	[CH2]CSC + C[CH]N[N+](=O)[O-]	83.8

substituent	molecule	product	bond dissociation enthalpy (kcal/mol)
trifluoromethyl	O=C(CC(F)(F)F)c1ccc(C(F)(F)F)cc1	O=C([CH]C(F)(F)F)c1ccc(C(F)(F)F)cc1 + [H]	98.2
acetoxy	CC(=O)OCC(=O)c1ccc(C(F)(F)F)cc1	CC(=O)O[CH]C(=O)c1ccc(C(F)(F)F)cc1 + [H]	90.0
acetyl	CC(=O)CC(=O)c1ccc(C(F)(F)F)cc1	CC(=O)[CH]C(=O)c1ccc(C(F)(F)F)cc1 + [H]	94.9
2-furyl	O=C(Cc1ccco1)c1ccc(C(F)(F)F)cc1	O=C([CH]c1ccco1)c1ccc(C(F)(F)F)cc1 + [H]	78.2
H	CC(=O)c1ccc(C(F)(F)F)cc1	[CH2]C(=O)c1ccc(C(F)(F)F)cc1 + [H]	96.6
difluoromethyl	O=C(CC(F)F)c1ccc(C(F)(F)F)cc1	O=C([CH]C(F)F)c1ccc(C(F)(F)F)cc1 + [H]	96.2
dimethylamino	CN(C)CC(=O)c1ccc(C(F)(F)F)cc1	CN(C)[CH]C(=O)c1ccc(C(F)(F)F)cc1 + [H]	76.3
carboxymethyl	O=C(O)CCC(=O)c1ccc(C(F)(F)F)cc1	O=C(O)C[CH]C(=O)c1ccc(C(F)(F)F)cc1 + [H]	93.1

Deprotonation enthalpy:

substituent	molecule	product	deprotonation enthalpy (kcal/mol)
methylthio	CSC(NN(C)C)C(=O)O	CSC(NN(C)C)C(=O)[O-]	335.4
H	CN(C)NCC(=O)O	CN(C)NCC(=O)[O-]	340.2
tert-butyl	CN(C)NC(C(=O)O)C(C)(C)C	CN(C)NC(C(=O)[O-])C(C)(C)C	337.1
dihydroxyboryl	CN(C)NC(B(O)O)C(=O)O	CN(C)NC(B(O)O)C(=O)[O-]	329.3
chloro	CN(C)NC(Cl)C(=O)O	CN(C)NC(Cl)C(=O)[O-]	333.2
difluoromethyl	CN(C)NC(C(=O)O)C(F)F	CN(C)NC(C(=O)[O-])C(F)F	331.0